**Computed enthalpies of homolysis of CC(=O)Nc1cnc(CO)cn1 (gas phase, 298.15 K, ±0.02 eV)**

| bond | radicals formed | enthalpy of homolysis (eV) |
| --- | --- | --- |
| C-N | CC([NH])=O + OCc1cn[c]cn1 | 4.806 |
| C-H | CC(=O)Nc1[c]nc(CO)cn1 + [H] | 4.750 |
| C-H | CC(=O)Nc1cnc(CO)[c]n1 + [H] | 4.665 |
| O-H | CC(=O)Nc1cnc(C[O])cn1 + [H] | 4.598 |
| N-H | CC(=O)[N]c1cnc(CO)cn1 + [H] | 4.489 |
| C-C | CC(=O)Nc1cn[c]cn1 + [CH2]O | 4.254 |
| C-H | [CH2]C(=O)Nc1cnc(CO)cn1 + [H] | 4.248 |
| C-C | [CH3] + O=[C]Nc1cnc(CO)cn1 | 3.877 |
| C-N | C[C]=O + [NH]c1cnc(CO)cn1 | 3.724 |
| C-O | [CH2]c1cnc(NC(C)=O)cn1 + [OH] | 3.586 |
| C-H | CC(=O)Nc1cnc([CH]O)cn1 + [H] | 3.413 |